Calculated heats of reaction (gas phase, 298.15 K, ±0.7 kcal/mol):

reaction,type,reaction enthalpy (kcal/mol),Gibbs energy of reaction (kcal/mol)
CN=C(C=CCC#N)CCN + water (O) ⇌ N#CCC=CC(=O)CCN + methylamine (CN),reverse of the imine formation with methylamine,-1.3,-2.2
N#CC(Cl)C=CC(=O)CCN + hydrogen chloride (Cl) ⇌ N#CCC=CC(=O)CCN + chlorine (ClCl),reverse of the chlorination of a saturated carbon,20.9,20.5
NOC(F)(F)F + O=C(O)NB(O)O ⇌ O=C(NOC(F)(F)F)NB(O)O + water (O),reverse of the hydrolysis of the C(=O)-N bond,1.6,3.3
NB(O)O + O=C(O)NOC(F)(F)F ⇌ O=C(NOC(F)(F)F)NB(O)O + water (O),reverse of the hydrolysis of the C(=O)-N bond,-9.6,-7.3